Computed bonds broken and formed (isolated molecules, 298.15 K, bond dissociation enthalpies in kJ/mol, machine-learned potential, ±2 kJ/mol)

COC(C)(O)C1CCC1 + hydrogen chloride (Cl) → CC(O)(Cl)C1CCC1 + methanol (CO); broken C-O in COC(C)(O)C1CCC1 374.7, Cl-H in hydrogen chloride (Cl) 431.1; formed C-Cl in CC(O)(Cl)C1CCC1 354.6, O-H in methanol (CO) 438.1; ΔH 805.8 - 792.7 = 13.1 kJ/mol